# Interaction energies, calculated (isolated molecules, molecules kept rigid in the shapes that they have in contact, zero with the same shapes far apart, ±0.1 kcal/mol)

## c1cnc[nH]1 and COC, H···O

distance (Å): energy (kcal/mol)
1.48: -2.2
1.68: -6.4
1.88: -7.4
2.08: -6.9
2.28: -6.0
2.58: -4.6
2.88: -3.4
3.38: -2.2
3.88: -1.4
4.88: -0.7
5.88: -0.4
7.88: -0.2

## C[C@@H](O)N=O and O=c1cc[nH]c(=O)[nH]1, H···O

1.54: -3.4
1.74: -8.7
1.94: -9.9
2.14: -9.2
2.34: -7.9
2.64: -5.8
2.94: -4.1
3.44: -2.3
3.94: -1.3
4.94: -0.4
5.94: -0.2
7.94: -0.1